**Proton affinities, computed (gas phase, 298.15 K, from a machine-learned potential, ±1.8 kJ/mol)**

C1CC2CSCC2C1:

ion formed	atom	proton affinity (kJ/mol)
C1CC2C[SH+]CC2C1	S	853

CSC=CC[SiH3]:

ion formed	atom	proton affinity (kJ/mol)
C[SH+]C=CC[SiH3]	S	844

C=C(C)C(C)C=O:

ion formed	atom	proton affinity (kJ/mol)
C=C(C)C(C)C=[OH+]	O	813